# Bond lengths and angles of CN(C)[C@@]1(Br)CCC[C@@H]([P@@](C)CC#N)[C@H]1C(F)(F)F, calculated (isolated molecules, atoms numbered as in the SMILES, hydrogens last)

bond,length (Å)
C1-N2,1.456
N2-C3,1.458
N2-C4,1.397
C4-Br5,2.119
C4-C6,1.527
C6-C7,1.524
C7-C8,1.522
C8-C9,1.528
C9-P10,1.867
P10-C11,1.836
P10-C12,1.871
C12-C13,1.455
C13#N14,1.158
C9-C15,1.542
C15-C16,1.535
C16-F17,1.343
C16-F18,1.336
C16-F19,1.337
C15-C4,1.555

angle,value (degrees)
C1-N2-C3,109.8
C1-N2-C4,116.7
C3-N2-C4,117.3
N2-C4-Br5,108.7
N2-C4-C6,112.9
N2-C4-C15,113.2
Br5-C4-C6,103.9
Br5-C4-C15,104.0
C6-C4-C15,113.1
C4-C6-C7,114.9
C6-C7-C8,112.5
C7-C8-C9,109.6
C8-C9-P10,110.7
C8-C9-C15,111.8